Computed conformers (isolated molecules, atoms numbered as in the SMILES, hydrogens last, machine-learned potential, ±0.4 kJ/mol)

NC(=O)[C@H]1CC[C@@H](CO)[C@H]1C(=O)Cc1nc2c(o1)CCCC2:

| conformer | shape | energy above the lowest (kJ/mol) |
| --- | --- | --- |
| 1 | H23-N1-C2-O3 168°; N1-C2-C4-C5 44°; C6-C7-C8-O9 -168°; C7-C8-O9-H33 -76°; C7-C10-C11-O12 53°; hydrogen bond O9-H···N15 1.88 Å | 0.0 |
| 2 | H23-N1-C2-O3 -155°; N1-C2-C4-C5 115°; C6-C7-C8-O9 43°; C7-C8-O9-H33 69°; C7-C10-C11-O12 -12°; hydrogen bond N1-H···N15 2.22 Å; hydrogen bond O9-H···O3 1.82 Å | 5.2 |
| 3 | H23-N1-C2-O3 8°; N1-C2-C4-C5 -40°; C6-C7-C8-O9 176°; C7-C8-O9-H33 -133°; C7-C10-C11-O12 71°; hydrogen bond N1-H···O12 2.21 Å; hydrogen bond O9-H···N15 1.98 Å | 6.2 |
| 4 | H23-N1-C2-O3 -162°; N1-C2-C4-C5 119°; C6-C7-C8-O9 33°; C7-C8-O9-H33 72°; C7-C10-C11-O12 133°; hydrogen bond O9-H···O3 1.76 Å | 14.8 |
| 5 | H23-N1-C2-O3 1°; N1-C2-C4-C5 42°; C6-C7-C8-O9 -177°; C7-C8-O9-H33 -71°; C7-C10-C11-O12 -83°; hydrogen bond O9-H···O12 2.03 Å | 19.4 |

FC(F)(F)O[C@H]1CCCCCN1:

| conformer | shape | energy above the lowest (kJ/mol) |
| --- | --- | --- |
| 1 | F1-C2-O5-C6 176°; C2-O5-C6-C7 146° | 0.0 |
| 2 | F1-C2-O5-C6 164°; C2-O5-C6-C7 69° | 7.9 |
| 3 | F1-C2-O5-C6 -63°; C2-O5-C6-C7 147° | 11.4 |
| 4 | F1-C2-O5-C6 -66°; C2-O5-C6-C7 141° | 18.9 |
| 5 | F1-C2-O5-C6 179°; C2-O5-C6-C7 113° | 25.3 |

CCCOC(=O)[C@H](O)C(C)C:

| conformer | shape | energy above the lowest (kJ/mol) |
| --- | --- | --- |
| 1 | C1-C2-C3-O4 -64°; C2-C3-O4-C5 175°; C3-O4-C5-O6 1°; O4-C5-C7-O8 -177°; C5-C7-O8-H20 -3°; hydrogen bond O8-H···O6 2.03 Å | 0.0 |
| 2 | C1-C2-C3-O4 179°; C2-C3-O4-C5 177°; C3-O4-C5-O6 0°; O4-C5-C7-O8 -177°; C5-C7-O8-H20 -2°; hydrogen bond O8-H···O6 2.03 Å | 1.3 |
| 3 | C1-C2-C3-O4 -177°; C2-C3-O4-C5 -83°; C3-O4-C5-O6 -1°; O4-C5-C7-O8 -177°; C5-C7-O8-H20 -2°; hydrogen bond O8-H···O6 2.03 Å | 1.3 |
| 4 | C1-C2-C3-O4 -61°; C2-C3-O4-C5 -85°; C3-O4-C5-O6 -1°; O4-C5-C7-O8 -178°; C5-C7-O8-H20 -2°; hydrogen bond O8-H···O6 2.03 Å | 1.6 |
| 5 | C1-C2-C3-O4 62°; C2-C3-O4-C5 178°; C3-O4-C5-O6 0°; O4-C5-C7-O8 -173°; C5-C7-O8-H20 -4°; hydrogen bond O8-H···O6 2.02 Å | 4.7 |

N[C@]1(S(N)(=O)=O)O[C@H](S)[C@H](F)S[C@]2(B(O)O)CCSC[C@H]21:

| conformer | shape | energy above the lowest (kJ/mol) |
| --- | --- | --- |
| 1 | H22-N1-C2-S3 -172°; N1-C2-S3-N4 -54°; C2-S3-N4-H24 128°; O7-C8-S9-H27 76°; S12-C13-B14-O15 -161° | 0.0 |
| 2 | H22-N1-C2-S3 -177°; N1-C2-S3-N4 52°; C2-S3-N4-H24 -54°; O7-C8-S9-H27 73°; S12-C13-B14-O15 -32°; S12 on C13 equatorial; B14 on C13 axial; C2 on C21 equatorial; hydrogen bond N4-H···O16 2.00 Å | 18.6 |
| 3 | H22-N1-C2-S3 -178°; N1-C2-S3-N4 -64°; C2-S3-N4-H24 58°; O7-C8-S9-H27 84°; S12-C13-B14-O15 -151° | 21.5 |
| 4 | H22-N1-C2-S3 41°; N1-C2-S3-N4 -57°; C2-S3-N4-H24 -92°; O7-C8-S9-H27 -173°; S12-C13-B14-O15 -153° | 30.3 |
| 5 | H22-N1-C2-S3 60°; N1-C2-S3-N4 38°; C2-S3-N4-H24 125°; O7-C8-S9-H27 70°; S12-C13-B14-O15 -118° | 47.0 |